**Enthalpies of isomers of C10H11N (calculated, isolated molecules, 298.15 K, from a machine-learned potential, ±0.2 kcal/mol)**

isomer,enthalpy above the lowest of these (kcal/mol)
C#CC[C@@H]1C=CCC[C@H]1C#N,0.0
C#CC[C@@H]1C=CCC[C@@H]1C#N,0.1